**Computed conformers (gas phase, atoms numbered as in the SMILES, hydrogens last, ±0.1 kcal/mol)**

C=C[C@@H](OC/C=C\CC(=O)O)N(C)C

conformer  shape                                                                                                                      energy above the lowest (kcal/mol)
1          C1-C2-C3-O4 137°; C2-C3-O4-C5 -167°; C3-O4-C5-C6 75°; O4-C5-C6-C7 29°; C6-C7-C8-C9 48°                                     0.00
2          C1-C2-C3-O4 138°; C2-C3-O4-C5 -169°; C3-O4-C5-C6 -175°; O4-C5-C6-C7 122°; C6-C7-C8-C9 -142°                                0.50
3          C1-C2-C3-O4 -153°; C2-C3-O4-C5 -88°; C3-O4-C5-C6 177°; O4-C5-C6-C7 18°; C6-C7-C8-C9 -94°; hydrogen bond O11-H···O4 1.80 Å  0.61
4          C1-C2-C3-O4 138°; C2-C3-O4-C5 -169°; C3-O4-C5-C6 177°; O4-C5-C6-C7 126°; C6-C7-C8-C9 123°                                  0.73
5          C1-C2-C3-O4 1°; C2-C3-O4-C5 -169°; C3-O4-C5-C6 177°; O4-C5-C6-C7 124°; C6-C7-C8-C9 125°                                    1.21

C=C[C@@H](OC/C=C\CC(=O)O)S(C)(=O)=O

conformer  shape                                                                                                                        energy above the lowest (kcal/mol)
1          C1-C2-C3-O4 -1°; C2-C3-O4-C5 -137°; C3-O4-C5-C6 176°; O4-C5-C6-C7 15°; C6-C7-C8-C9 48°; hydrogen bond O11-H···O15 1.97 Å     0.00
2          C1-C2-C3-O4 141°; C2-C3-O4-C5 -137°; C3-O4-C5-C6 -179°; O4-C5-C6-C7 2°; C6-C7-C8-C9 58°; hydrogen bond O11-H···O15 2.04 Å    0.50
3          C1-C2-C3-O4 156°; C2-C3-O4-C5 -150°; C3-O4-C5-C6 -167°; O4-C5-C6-C7 119°; C6-C7-C8-C9 76°                                    0.68
4          C1-C2-C3-O4 153°; C2-C3-O4-C5 -143°; C3-O4-C5-C6 173°; O4-C5-C6-C7 117°; C6-C7-C8-C9 -11°; hydrogen bond O11-H···O14 1.91 Å  1.13
5          C1-C2-C3-O4 129°; C2-C3-O4-C5 -83°; C3-O4-C5-C6 170°; O4-C5-C6-C7 36°; C6-C7-C8-C9 38°; hydrogen bond O11-H···O14 2.08 Å     1.56

C=C[C@@H](OC/C=C\CC(=O)O)c1ccc(Cl)cc1

conformer  shape                                                                                      energy above the lowest (kcal/mol)
1          C1-C2-C3-O4 -2°; C2-C3-O4-C5 179°; C3-O4-C5-C6 56°; O4-C5-C6-C7 -127°; C6-C7-C8-C9 137°    0.00
2          C1-C2-C3-O4 125°; C2-C3-O4-C5 -172°; C3-O4-C5-C6 66°; O4-C5-C6-C7 -117°; C6-C7-C8-C9 124°  0.65
3          C1-C2-C3-O4 120°; C2-C3-O4-C5 -73°; C3-O4-C5-C6 -69°; O4-C5-C6-C7 -30°; C6-C7-C8-C9 109°   0.81
4          C1-C2-C3-O4 121°; C2-C3-O4-C5 -70°; C3-O4-C5-C6 -67°; O4-C5-C6-C7 -35°; C6-C7-C8-C9 106°   0.87
5          C1-C2-C3-O4 120°; C2-C3-O4-C5 -70°; C3-O4-C5-C6 175°; O4-C5-C6-C7 -55°; C6-C7-C8-C9 89°    1.82

C=C[C@@H](OC/C=C/CC(=O)O)c1ccco1

conformer  shape                                                                                       energy above the lowest (kcal/mol)
1          C1-C2-C3-O4 119°; C2-C3-O4-C5 -161°; C3-O4-C5-C6 77°; O4-C5-C6-C7 9°; C6-C7-C8-C9 120°      0.00
2          C1-C2-C3-O4 -1°; C2-C3-O4-C5 -171°; C3-O4-C5-C6 75°; O4-C5-C6-C7 10°; C6-C7-C8-C9 116°      0.75
3          C1-C2-C3-O4 125°; C2-C3-O4-C5 -143°; C3-O4-C5-C6 -65°; O4-C5-C6-C7 125°; C6-C7-C8-C9 123°   1.08
4          C1-C2-C3-O4 121°; C2-C3-O4-C5 -176°; C3-O4-C5-C6 172°; O4-C5-C6-C7 125°; C6-C7-C8-C9 -127°  1.46
5          C1-C2-C3-O4 122°; C2-C3-O4-C5 -178°; C3-O4-C5-C6 173°; O4-C5-C6-C7 125°; C6-C7-C8-C9 132°   1.66